A relaxed molecule: computed positions (bohr); atoms in the order of the SMILES, hydrogens last

# COC(=O)CO/C=C\C1CC1

Positions:
C1 2.516 0.779 8.406
O2 3.487 1.339 5.941
C3 2.007 0.566 4.033
O4 0.024 -0.500 4.292
C5 3.218 1.265 1.531
O6 1.862 0.357 -0.545
C7 -0.340 1.631 -1.038
C8 -1.930 0.864 -2.829
C9 -1.586 -1.406 -4.397
C10 -2.483 -1.369 -7.103
C11 -3.886 -2.898 -5.177
H12 2.293 -1.248 8.638
H13 0.698 1.692 8.678
H14 3.901 1.513 9.724
H15 5.092 0.423 1.458
H16 3.444 3.319 1.468
H17 -0.685 3.294 0.104
H18 -3.607 1.997 -3.125
H19 0.103 -2.482 -4.011
H20 -1.359 -2.357 -8.488
H21 -3.352 0.353 -7.766
H22 -5.699 -2.204 -4.545
H23 -3.717 -4.928 -5.246

Bonds of each atom but hydrogen, with their lengths:
C1: O2 2.708, H12 2.052, H13 2.052, H14 2.048
O2: C1 2.708, C3 2.535
C3: O2 2.535, O4 2.266, C5 2.866
O4: C3 2.266
C5: C3 2.866, O6 2.641, H15 2.056, H16 2.067
O6: C5 2.641, C7 2.591
C7: O6 2.591, C8 2.515, H17 2.047
C8: C7 2.515, C9 2.780, H18 2.045
C9: C8 2.780, C10 2.851, C11 2.850, H19 2.039
C10: C9 2.851, C11 2.831, H20 2.039, H21 2.040
C11: C9 2.850, C10 2.831, H22 2.042, H23 2.038

Double bonds: C3=O4, C7=C8

Angles: C1–O2–C3 114°, O2–C3–O4 125°, O2–C3–C5 110°, O4–C3–C5 126°, C3–C5–O6 113°, C5–O6–C7 115°, O6–C7–C8 122°, C7–C8–C9 125°, C8–C9–C10 119°, C8–C9–C11 119°, C10–C9–C11 60°, C9–C10–C11 60°, C9–C11–C10 60°